Geometry (computed, gas phase, Å, at the energy minimum)

C#CC(=O)/C=C\[C@H](O)c1ccc([N+](=O)[O-])cc1, C12H9NO4:

26
C12H9NO4
C -5.64 -2.33 -0.37
C -4.63 -1.72 -0.64
C -3.40 -1.02 -0.96
O -3.43 0.13 -1.37
C -2.16 -1.78 -0.74
C -0.95 -1.21 -0.59
C -0.68 0.28 -0.62
O -0.76 0.79 -1.93
C 0.68 0.59 -0.04
C 0.96 0.19 1.27
C 2.20 0.45 1.83
C 3.15 1.11 1.06
N 4.47 1.38 1.65
O 4.65 1.04 2.81
O 5.30 1.94 0.94
C 2.90 1.52 -0.23
C 1.65 1.25 -0.79
H -6.54 -2.84 -0.14
H -2.26 -2.86 -0.68
H -0.10 -1.86 -0.44
H -1.43 0.77 0.01
H -1.70 0.76 -2.15
H 0.21 -0.32 1.85
H 2.44 0.16 2.84
H 3.66 2.03 -0.79
H 1.42 1.56 -1.79

Rotational constants (GHz): 1.705, 0.168, 0.157

FC(F)(F)[C@H]1CCC[C@@H](Cl)N1, C6H9ClF3N:

20
C6H9ClF3N
F -0.02 2.76 1.08
C -0.68 1.98 0.21
F -1.92 2.47 0.10
F -0.09 2.12 -0.97
C -0.76 0.54 0.73
C -1.29 -0.42 -0.33
C -0.20 -0.93 -1.26
C 0.92 -1.55 -0.45
C 1.48 -0.57 0.56
Cl 2.56 0.64 -0.34
N 0.46 0.03 1.33
H -1.49 0.62 1.53
H -2.09 0.08 -0.89
H -1.74 -1.27 0.19
H -0.62 -1.67 -1.94
H 0.20 -0.12 -1.87
H 1.73 -1.91 -1.08
H 0.53 -2.41 0.12
H 2.19 -1.04 1.23
H 0.82 0.65 2.05

Rotational constants (GHz): 1.391, 0.833, 0.676

COc1cc2cccc(CO)c2[nH]1, C10H11NO2:

24
C10H11NO2
C -1.86 1.10 3.44
O -1.99 1.11 2.02
C -0.93 0.60 1.38
C 0.25 0.06 1.81
C 0.96 -0.33 0.62
C 2.20 -0.93 0.38
C 2.57 -1.19 -0.93
C 1.74 -0.85 -2.00
C 0.51 -0.24 -1.80
C -0.37 0.19 -2.93
O -1.74 -0.15 -2.72
C 0.14 0.00 -0.48
N -1.00 0.59 0.01
H -0.99 1.68 3.75
H -2.76 1.54 3.83
H -1.75 0.07 3.80
H 0.58 -0.04 2.83
H 2.85 -1.20 1.20
H 3.52 -1.67 -1.13
H 2.06 -1.07 -3.02
H -0.01 -0.23 -3.87
H -0.37 1.28 -3.03
H -1.79 -1.10 -2.61
H -1.83 0.76 -0.53

Rotational constants (GHz): 1.303, 0.614, 0.426

CN(CCN)C(=O)CCN, C6H15N3O:

25
C6H15N3O
C 0.62 0.11 -1.94
N -0.19 0.57 -0.83
C -0.16 1.98 -0.47
C 0.91 2.30 0.56
N 2.24 2.05 0.02
C -0.81 -0.28 0.03
O -1.40 0.14 1.02
C -0.75 -1.76 -0.29
C -1.42 -2.60 0.79
N -0.67 -2.50 2.04
H 0.68 0.91 -2.68
H 1.64 -0.14 -1.63
H 0.16 -0.75 -2.42
H -1.14 2.25 -0.08
H 0.02 2.55 -1.39
H 0.76 3.34 0.89
H 0.75 1.66 1.42
H 2.93 2.06 0.76
H 2.50 2.77 -0.63
H -1.24 -1.94 -1.25
H 0.29 -2.07 -0.39
H -1.42 -3.64 0.47
H -2.46 -2.28 0.89
H -1.03 -3.15 2.71
H -0.81 -1.57 2.42

Rotational constants (GHz): 2.199, 0.739, 0.677